Geometry and vibrations, calculated (gas phase, Å, at the energy minimum):

**CN(c1ccccc1)[C@@H]1C[C@@H]1[C@@H](O)[C@H]1CN[C@@H]2CC[C@H]12, C17H24N2O**

Harmonic vibrations (cm^-1): 27, 38, 54, 62, 81, 99, 121, 154, 173, 182, 210, 244, 273, 288, 317, 332, 362, 380, 415, 423, 427, 482, 524, 579, 616, 619, 626, 649, 667, 704, 727, 734, 738, 768, 770, 813, 828, 834, 838, 844, 870, 898, 903, 912, 938, 967, 975, 979, 996, 997, 1003, 1013, 1023, 1041, 1050, 1056, 1076, 1085, 1099, 1111, 1118, 1128, 1140, 1150, 1151, 1161, 1171, 1175, 1194, 1206, 1212, 1216, 1233, 1247, 1253, 1259, 1273, 1276, 1287, 1324, 1328, 1342, 1344, 1364, 1367, 1378, 1380, 1396, 1413, 1454, 1465, 1467, 1478, 1490, 1496, 1498, 1506, 1511, 1522, 1539, 1629, 1653, 2982, 3004, 3044, 3059, 3061, 3065, 3071, 3082, 3091, 3106, 3112, 3125, 3133, 3140, 3148, 3150, 3182, 3189, 3208, 3221, 3222, 3234, 3538, 3681
Zero-point energy: 10.542 eV
Entropy at 298.15 K (vibrations below 60 cm^-1 counted as 60): 568.2 J/(mol K)
Rotational constants (GHz): 0.715, 0.191, 0.168

44
C17H24N2O
H -4.0050 3.9015 -2.2388
H 1.9372 2.6134 -2.8761
N 0.8325 1.9761 -1.1984
C -3.0183 3.5206 -2.0201
C -1.5045 2.3342 -0.5560
C -0.6972 3.2366 -2.6326
C 1.9566 2.6935 -1.7922
C -1.3513 -3.7196 1.8763
C 1.3254 -2.8211 0.4913
C 1.0676 1.5790 0.1660
C -0.1880 -3.9603 2.8688
H 0.3082 0.1489 1.6405
H -2.3326 -3.6897 2.3445
H -0.5728 -2.7907 -0.5757
H -1.0349 -0.4434 -0.4615
H -0.4912 -4.1350 3.8987
H 2.8760 2.2365 -1.4393
H 1.9557 3.7537 -1.5185
N 1.6397 -2.5266 1.8963
C -2.7721 2.8259 -0.8431
C 0.0010 -0.7809 -0.3280
O 0.6441 -0.8315 -1.5897
H 0.3834 -1.8815 3.4550
H 0.9630 2.3740 0.9016
C -0.4459 2.5214 -1.4543
H -2.1345 4.2663 -3.8278
C -1.9690 3.7228 -2.9081
C -0.7840 -2.3207 1.5358
H 2.6102 0.1115 -0.4198
H 1.2818 -3.9038 0.3603
H -1.3924 -4.4064 1.0316
H -1.4713 -1.4920 1.7092
H 0.0922 3.4127 -3.3462
H 0.5142 -4.7379 2.5742
C 0.3596 -2.5419 2.5902
H 0.7056 0.0851 -1.8927
H -3.5701 2.6645 -0.1317
C -0.0595 -2.2132 0.1958
H 2.7533 0.6985 1.3084
C 2.1275 0.5531 0.4401
H 2.0229 -1.5922 1.9440
C 0.6777 0.1966 0.6227
H -1.3420 1.8016 0.3679
H 2.1009 -2.4393 -0.1686

**CN(c1ccccc1)[C@@H]1C[C@@H]1[C@H](O)[C@@H]1CN[C@H]2CC[C@H]12, C17H24N2O**

Harmonic vibrations (cm^-1): 27, 35, 43, 74, 83, 98, 136, 141, 166, 180, 218, 261, 274, 286, 323, 329, 356, 381, 404, 424, 434, 436, 462, 509, 525, 575, 593, 625, 645, 659, 710, 715, 733, 766, 768, 822, 833, 839, 856, 871, 888, 889, 900, 916, 941, 957, 977, 980, 996, 1000, 1012, 1023, 1035, 1051, 1054, 1071, 1073, 1088, 1102, 1119, 1128, 1142, 1149, 1157, 1162, 1175, 1182, 1186, 1196, 1199, 1212, 1223, 1224, 1245, 1253, 1267, 1275, 1292, 1310, 1320, 1331, 1338, 1359, 1371, 1386, 1400, 1407, 1409, 1428, 1445, 1465, 1471, 1490, 1490, 1493, 1495, 1505, 1508, 1526, 1541, 1624, 1653, 2989, 2995, 3002, 3057, 3062, 3065, 3077, 3078, 3080, 3087, 3121, 3132, 3137, 3145, 3152, 3159, 3182, 3188, 3208, 3215, 3220, 3231, 3476, 3787
Zero-point energy: 10.537 eV
Entropy at 298.15 K (vibrations below 60 cm^-1 counted as 60): 569.8 J/(mol K)
Rotational constants (GHz): 0.609, 0.197, 0.176

44
C17H24N2O
O 0.9496 0.1388 0.6249
C 2.4316 0.3737 -4.1836
N -0.8207 0.1871 -2.4217
C 2.5205 -1.4172 -2.6041
H 3.0503 -2.2296 -2.1262
H -1.9846 1.0453 1.8518
C -0.1662 2.0830 2.5778
H -1.7046 0.3098 -4.3488
C -0.1133 -1.6362 3.2849
H -0.8331 2.9320 2.7152
H -0.5408 1.3791 -0.0880
H 4.1726 -0.8495 -3.8580
C 3.1496 -0.6504 -3.5750
C 1.1179 0.6392 -3.8245
H -0.2391 1.8416 4.6110
C -0.6518 -0.1966 3.0412
H 1.4172 0.1877 2.9070
C -1.6760 0.8466 -3.3947
H -1.5592 -1.7589 -1.9179
C -1.2550 -0.6222 -0.0476
H 2.8967 0.9784 -4.9498
C -0.9191 0.8292 1.9446
H 0.5783 -1.9560 2.5085
H 0.0226 -0.9559 5.3754
H -2.7888 0.8084 -0.7124
C 0.4808 -0.1153 -2.8254
C -0.4265 0.4907 0.5456
C 0.6663 -1.0062 4.4971
H -2.6822 0.8962 -2.9913
H -1.4228 -0.0544 3.8079
H -3.4290 -0.8894 -0.5252
C 0.6312 0.2882 3.6565
C -1.4570 -0.7430 -1.5412
H 0.7370 -1.7895 -1.4874
C 1.2028 -1.1657 -2.2351
H 1.2784 0.0247 -0.2719
H -1.3397 1.8649 -3.5824
H -1.2081 -1.5545 0.5017
H -0.8352 -2.4198 3.5004
H 0.5935 1.4428 -4.3175
H 0.6317 2.3788 1.8978
H 1.6340 -1.4231 4.7631
N 0.4618 1.7178 3.8871
C -2.5715 -0.2505 -0.6696

**FC(F)/C=C/C=C/C=C/c1ccco1, C11H10F2O**

Harmonic vibrations (cm^-1): 32, 38, 45, 76, 108, 130, 167, 216, 219, 245, 318, 360, 389, 437, 491, 535, 580, 603, 677, 708, 748, 772, 805, 825, 860, 880, 898, 899, 946, 948, 981, 989, 1028, 1032, 1084, 1102, 1161, 1170, 1183, 1190, 1213, 1246, 1283, 1299, 1319, 1320, 1330, 1361, 1392, 1418, 1427, 1524, 1594, 1657, 1671, 1705, 3082, 3143, 3151, 3169, 3175, 3175, 3180, 3258, 3270, 3293
Zero-point energy: 4.992 eV
Entropy at 298.15 K (vibrations below 60 cm^-1 counted as 60): 485.5 J/(mol K)
Rotational constants (GHz): 3.670, 0.150, 0.145

24
C11H10F2O
H -3.2851 0.8868 0.2565
H -5.8596 0.1512 -1.9043
C -3.7408 0.5849 -1.7631
C -1.5171 0.2073 -0.8013
H -1.0675 0.5143 1.2288
H 5.3268 -1.5143 -0.6140
C -5.1756 0.9693 -1.6769
O 3.4563 -0.9004 0.0147
C 0.7062 -0.1587 0.1822
H -3.4025 0.2882 -2.7479
H 6.0465 -1.1480 1.9943
H 3.7401 -0.2965 3.2137
H 1.1579 0.1532 2.2189
F -5.4931 1.4380 -0.4437
C 4.7647 -1.1886 0.2410
H 1.0942 -0.4598 -0.7837
C 5.0823 -0.9944 1.5447
C -0.6830 0.2134 0.2593
C 2.9221 -0.5108 1.2084
C 3.8818 -0.5522 2.1787
C 1.5326 -0.1468 1.2479
C -2.9088 0.5860 -0.7137
F -5.4409 1.9691 -2.5676
H -1.1377 -0.0912 -1.7728

**FC(F)/C=C/C=C/C=C\c1ccco1, C11H10F2O**

Harmonic vibrations (cm^-1): 28, 43, 44, 70, 108, 129, 183, 213, 226, 247, 294, 372, 454, 460, 510, 529, 603, 611, 632, 677, 748, 766, 778, 824, 840, 882, 898, 900, 941, 958, 986, 1026, 1033, 1075, 1078, 1092, 1106, 1167, 1181, 1190, 1220, 1242, 1259, 1308, 1317, 1326, 1335, 1371, 1415, 1430, 1441, 1526, 1588, 1651, 1666, 1704, 3100, 3143, 3152, 3156, 3180, 3183, 3203, 3259, 3270, 3292
Zero-point energy: 4.999 eV
Entropy at 298.15 K (vibrations below 60 cm^-1 counted as 60): 485.5 J/(mol K)
Rotational constants (GHz): 1.934, 0.184, 0.173

24
C11H10F2O
C 0.1034 -2.9427 -0.0737
C 0.0534 2.5428 0.1886
O -0.7955 -2.2233 -0.8092
H -2.3006 -2.6975 -2.1448
C 0.4961 0.1415 0.4474
H -0.3012 -0.0736 -0.2505
C -1.5409 -3.1168 -1.5119
H -1.2410 4.5885 -0.8168
H -0.7386 2.3077 -0.5158
C -1.1452 -4.3864 -1.2490
H 0.4951 -5.0726 0.1316
C 0.7752 1.4260 0.7537
F 0.3608 5.7712 -0.8148
H -1.5635 -5.2835 -1.6679
H 1.6951 -2.9754 1.3085
C -0.0749 -4.2762 -0.3132
C 1.2281 -0.9624 1.0203
C 0.3050 3.8257 0.4814
H 2.0140 -0.6952 1.7171
H 1.5737 1.6499 1.4532
F -1.0622 5.6906 0.8321
C 1.0480 -2.2820 0.7872
C -0.4675 4.9315 -0.1312
H 1.0834 4.1121 1.1776

**FC(F)/C=C/C=C\C=C/c1ccco1, C11H10F2O**

Harmonic vibrations (cm^-1): 22, 35, 57, 59, 113, 115, 172, 196, 218, 255, 346, 383, 448, 458, 533, 544, 604, 610, 677, 688, 750, 769, 773, 810, 831, 871, 883, 901, 942, 966, 988, 1007, 1018, 1037, 1080, 1081, 1106, 1156, 1175, 1188, 1230, 1243, 1264, 1291, 1319, 1334, 1371, 1397, 1419, 1432, 1462, 1529, 1584, 1638, 1666, 1702, 3098, 3159, 3167, 3173, 3180, 3190, 3223, 3259, 3270, 3293
Zero-point energy: 5.006 eV
Entropy at 298.15 K (vibrations below 60 cm^-1 counted as 60): 485.5 J/(mol K)
Rotational constants (GHz): 3.036, 0.173, 0.168

24
C11H10F2O
H 0.5869 1.8032 4.5572
F 0.4632 0.3145 5.8738
C -0.5587 -1.6135 -3.9678
H 0.4644 1.1088 2.3240
C -0.7507 -0.4965 1.4758
C 0.9226 0.0331 -4.1235
C 0.2137 -0.9559 -4.8669
C -0.3926 -0.4136 0.1735
C -0.1348 1.0659 4.9065
H 1.6604 1.4217 -1.8973
F -1.1544 1.7300 5.5204
C 0.9358 0.6529 -1.6614
H -1.2548 -2.4274 -4.0482
C -0.2599 0.3362 2.5534
C 0.5285 -0.0956 -2.8210
O -0.3832 -1.1073 -2.7191
H -0.8464 -1.1078 -0.5169
H 1.6337 0.7498 -4.4944
H -1.4728 -1.2536 1.7566
C -0.6576 0.1978 3.8252
H 0.2692 -1.1524 -5.9223
H -1.3779 -0.5547 4.1217
C 0.5535 0.5344 -0.3694
H 1.0121 1.2301 0.3201

**FC(F)/C=C/C=C\C=C\c1ccco1, C11H10F2O**

Harmonic vibrations (cm^-1): 30, 39, 41, 83, 111, 134, 173, 186, 223, 275, 320, 344, 410, 462, 498, 545, 603, 657, 674, 701, 750, 774, 789, 815, 861, 875, 882, 899, 949, 957, 984, 995, 1016, 1032, 1047, 1090, 1106, 1171, 1185, 1189, 1224, 1253, 1288, 1296, 1302, 1316, 1350, 1387, 1417, 1427, 1447, 1524, 1590, 1644, 1674, 1702, 3082, 3151, 3171, 3172, 3177, 3187, 3202, 3258, 3270, 3293
Zero-point energy: 5.001 eV
Entropy at 298.15 K (vibrations below 60 cm^-1 counted as 60): 484.5 J/(mol K)
Rotational constants (GHz): 1.503, 0.212, 0.188

24
C11H10F2O
C 2.3166 2.0677 3.7632
C -0.1070 -0.8390 -2.3034
H 0.2142 1.6357 4.3828
H 3.9042 1.9920 2.1670
H -1.6772 -0.7936 -0.7834
H -2.2286 -1.9317 -3.5695
F -3.8966 -1.6166 -0.7208
C 0.8455 0.1883 -0.2406
F -4.1127 -3.1968 -2.2214
H 2.8508 0.8356 -0.1540
C 0.9055 -0.2786 -1.6045
H -0.0812 0.0998 0.3103
C 1.9117 0.7365 0.3769
C 1.9166 1.2206 1.7298
C 1.0318 1.6412 3.6865
H 0.0839 -1.1449 -3.3249
H 2.7878 2.5186 4.6177
C -3.7889 -1.8827 -2.0467
H -4.5494 -1.2962 -2.5628
H 1.8607 -0.1629 -2.1041
C 2.8967 1.7944 2.4878
O 0.7676 1.1230 2.4588
C -1.4441 -1.0757 -1.8011
C -2.4080 -1.6348 -2.5435